Computed conformers (gas phase, atoms numbered as in the SMILES, hydrogens last, from a machine-learned potential, ±0.1 kcal/mol):

C#CC[C@H]1C=C[C@@H](CF)C=C1:

conformer  shape                                ΔE (kcal/mol)
1          C2-C3-C4-C5 62°; C6-C7-C8-F9 -174°   0.00
2          C2-C3-C4-C5 -63°; C6-C7-C8-F9 -63°   0.11
3          C2-C3-C4-C5 173°; C6-C7-C8-F9 -173°  0.13
4          C2-C3-C4-C5 -63°; C6-C7-C8-F9 63°    2.02

C#CC[C@H]1C=C[C@H](CF)C=C1:

conformer  shape                               ΔE (kcal/mol)
1          C2-C3-C4-C5 62°; C6-C7-C8-F9 173°   0.00
2          C2-C3-C4-C5 -63°; C6-C7-C8-F9 62°   0.69
3          C2-C3-C4-C5 62°; C6-C7-C8-F9 -63°   0.96
4          C2-C3-C4-C5 -63°; C6-C7-C8-F9 -63°  1.51

CC[C@@H]1C[C@@H]2CNC[C@@H]2[C@@H](N)C1:

conformer  shape                                    ΔE (kcal/mol)
1          C1-C2-C3-C4 -58°; C9-C10-N11-H29 -179°   0.00
2          C1-C2-C3-C4 -172°; C9-C10-N11-H29 -176°  0.14
3          C1-C2-C3-C4 -173°; C9-C10-N11-H29 65°    0.19
4          C1-C2-C3-C4 -174°; C9-C10-N11-H29 178°   0.19
5          C1-C2-C3-C4 -61°; C9-C10-N11-H29 64°     0.39

CC[C@@H]1C[C@@H]2CNC[C@H]2[C@@H](N)C1:

conformer  shape                                                                                                                    ΔE (kcal/mol)
1          C1-C2-C3-C4 -62°; C9-C10-N11-H29 -69°; C2 on C3 equatorial; C6 on C5 equatorial; C8 on C9 equatorial; N11 on C10 axial   0.00
2          C1-C2-C3-C4 -173°; C9-C10-N11-H29 -69°; C2 on C3 equatorial; C6 on C5 equatorial; C8 on C9 equatorial; N11 on C10 axial  0.06
3          C1-C2-C3-C4 -62°; C9-C10-N11-H29 69°; C2 on C3 equatorial; C6 on C5 equatorial; C8 on C9 equatorial; N11 on C10 axial    0.80
4          C1-C2-C3-C4 63°; C9-C10-N11-H29 175°; C2 on C3 equatorial; C6 on C5 equatorial; C8 on C9 equatorial; N11 on C10 axial    0.84
5          C1-C2-C3-C4 63°; C9-C10-N11-H29 -174°; C2 on C3 equatorial; C6 on C5 equatorial; C8 on C9 equatorial; N11 on C10 axial   1.63

NN[C@@H]1CS[C@@H]([C@@H](O)[C@]23C[C@@H]2CCSCN3)[C@H](NN)C1:

conformer  shape                                                                                                                                                                                           ΔE (kcal/mol)
1          H21-N1-N2-C3 -87°; N1-N2-C3-C4 69°; S5-C6-C7-O8 124°; C6-C7-O8-H29 38°; C6-C7-C9-C10 -91°; N2 on C3 equatorial; C7 on C6 equatorial; N18 on C17 equatorial                                      0.00
2          H21-N1-N2-C3 -147°; N1-N2-C3-C4 -59°; S5-C6-C7-O8 173°; C6-C7-O8-H29 -5°; C6-C7-C9-C10 -74°                                                                                                     0.22
3          H21-N1-N2-C3 94°; N1-N2-C3-C4 -59°; S5-C6-C7-O8 130°; C6-C7-O8-H29 36°; C6-C7-C9-C10 -92°; N2 on C3 equatorial; C7 on C6 equatorial; N18 on C17 equatorial                                      0.63
4          H21-N1-N2-C3 -87°; N1-N2-C3-C4 -167°; S5-C6-C7-O8 122°; C6-C7-O8-H29 -87°; C6-C7-C9-C10 -90°; N2 on C3 equatorial; C7 on C6 equatorial; N18 on C17 equatorial; hydrogen bond N18-H···O8 2.15 Å  1.57
5          H21-N1-N2-C3 145°; N1-N2-C3-C4 61°; S5-C6-C7-O8 59°; C6-C7-O8-H29 -62°; C6-C7-C9-C10 -100°; hydrogen bond N18-H···N16 2.29 Å                                                                    4.42

NN[C@@H]1CS[C@@H]([C@H](O)[C@]23C[C@H]2CCSCN3)[C@H](NN)C1:

conformer  shape                                                                                                                                                                                           ΔE (kcal/mol)
1          H21-N1-N2-C3 33°; N1-N2-C3-C4 -63°; S5-C6-C7-O8 -159°; C6-C7-O8-H29 -12°; C6-C7-C9-C10 -74°; N2 on C3 equatorial; C7 on C6 equatorial; N18 on C17 equatorial; hydrogen bond N18-H···N16 2.07 Å  0.00
2          H21-N1-N2-C3 -150°; N1-N2-C3-C4 70°; S5-C6-C7-O8 71°; C6-C7-O8-H29 -67°; C6-C7-C9-C10 -62°; N2 on C3 equatorial; C7 on C6 equatorial; N18 on C17 equatorial                                     0.39
3          H21-N1-N2-C3 88°; N1-N2-C3-C4 -174°; S5-C6-C7-O8 -52°; C6-C7-O8-H29 63°; C6-C7-C9-C10 -104°                                                                                                     1.70
4          H21-N1-N2-C3 -92°; N1-N2-C3-C4 63°; S5-C6-C7-O8 -47°; C6-C7-O8-H29 44°; C6-C7-C9-C10 140°                                                                                                       3.30
5          H21-N1-N2-C3 80°; N1-N2-C3-C4 -162°; S5-C6-C7-O8 51°; C6-C7-O8-H29 -35°; C6-C7-C9-C10 152°                                                                                                      4.03